Reaction enthalpies from bond strengths (computed, gas phase, 298.15 K, bond dissociation enthalpies in kcal/mol, ±0.5 kcal/mol)

CP(C)(=O)CC[N+](=O)[O-] + [H][H] → CP(C)(C)=O + C[N+](=O)[O-]
Broken: C-C in CP(C)(=O)CC[N+](=O)[O-] 90.1, H-H in [H][H] 104.1
Formed: C-H in CP(C)(C)=O 103.0, C-H in C[N+](=O)[O-] 101.0
ΔH = 194.2 - 204.0 = -9.8 kcal/mol

O=CCO + Br → O=CCBr + O
Broken: C-O in O=CCO 88.3, Br-H in Br 87.2
Formed: C-Br in O=CCBr 61.3, O-H in O 118.6
ΔH = 175.5 - 179.9 = -4.4 kcal/mol

C=CC(O)CC=O + C → C=CC(C)O + CC=O
Broken: C-C in C=CC(O)CC=O 65.8, C-H in C 104.7
Formed: C-C in C=CC(C)O 71.8, C-H in CC=O 95.3
ΔH = 170.5 - 167.1 = 3.4 kcal/mol